# Calculated tautomeric equilibria (isolated molecules, 298.15 K, machine-learned potential, ±1.7 kJ/mol)

tautomer A: tautomer B | ΔH (A to B) (kJ/mol) | ΔG (A to B) (kJ/mol)
- O=C(O)N=c1ncs[nH]1: O=C(O)Nc1ncsn1 | -71.7 | -72.0
- OC(O)=Nc1ncsn1: O=C(O)Nc1ncsn1 | -48.3 | -49.8